## Enthalpies of isomers (computed, isolated molecules, 298.15 K, from a machine-learned potential, ±1.1 kJ/mol)

### C12H20O4

isomer	enthalpy above the lowest of these (kJ/mol)
O=C[C@]1(CCO)CO[C@H]2CCC[C@H]2C[C@H]1O	0
O=C[C@]1(CCO)CO[C@H]2CCC[C@H]2C[C@@H]1O	0
O=C[C@]1(CCO)CO[C@H]2CCC[C@@H]2C[C@H]1O	5
O=C[C@]1(CCO)CO[C@H]2CCC[C@@H]2C[C@@H]1O	5

### C3H8OS2Si

isomer	enthalpy above the lowest of these (kJ/mol)
O=C(C[SiH3])SCS	0
O=C(CS)SC[SiH3]	10

### C12H13NO3

isomer	enthalpy above the lowest of these (kJ/mol)
COc1ccc(/C(=C/[N+](=O)[O-])C2CC2)cc1	0
COc1ccc(/C(=C\[N+](=O)[O-])C2CC2)cc1	2

### C13H11NO2

isomer	enthalpy above the lowest of these (kJ/mol)
N#Cc1ccc(/C=C/C(=O)C[C@H]2CO2)cc1	0
N#Cc1ccc(/C=C\C(=O)C[C@H]2CO2)cc1	21

### C8H12BrF6NO4SSi

isomer	enthalpy above the lowest of these (kJ/mol)
C[Si@](CBr)(COC(F)(F)F)[C@@]1(OC(F)(F)F)CO[C@@H](NO)S1	0
C[Si@](CBr)(COC(F)(F)F)[C@]1(OC(F)(F)F)CO[C@H](NO)S1	1
C[Si@](CBr)(COC(F)(F)F)[C@]1(OC(F)(F)F)CO[C@@H](NO)S1	3
C[Si@](CBr)(COC(F)(F)F)[C@@]1(OC(F)(F)F)CO[C@H](NO)S1	17

### C12H13NO

isomer	enthalpy above the lowest of these (kJ/mol)
OC[C@@H]1C=C[C@H](c2ccncc2)C=C1	0
OC[C@@H]1C=C[C@@H](c2ccncc2)C=C1	3

### C15H18ClN3O3S

isomer	enthalpy above the lowest of these (kJ/mol)
O=S(=O)(N[C@H]1CC[C@@H]2[C@H]1NC[C@H]2C#CCO)c1cnccc1Cl	0
O=S(=O)(N[C@H]1CC[C@H]2[C@@H]1NC[C@H]2C#CCO)c1cnccc1Cl	9
O=S(=O)(N[C@H]1CC[C@H]2[C@H]1NC[C@@H]2C#CCO)c1cnccc1Cl	41
O=S(=O)(N[C@H]1CC[C@H]2[C@H]1NC[C@H]2C#CCO)c1cnccc1Cl	42

### C6H11FO

isomer	enthalpy above the lowest of these (kJ/mol)
CCC[C@H](F)[C@H]1CO1	0
CCC[C@H](F)[C@@H]1CO1	2